Computed reaction thermochemistry (gas phase, 298.15 K, from a machine-learned potential, ±0.03 eV)

reaction,type,heat of reaction (eV)
OCC(Br)CCC1CO1 -> C=C(Br)CCC1CO1 + O,loss of water,0.445
OCCCCC(Br)c1ccncc1 + ClCl -> OCC(Cl)CCC(Br)c1ccncc1 + Cl,chlorination of a saturated carbon,-1.377
C#CC(Cl)CCc1ccc(OC)cc1 + O -> C#CC(O)CCc1ccc(OC)cc1 + Cl,exchange of chlorine for hydroxyl,0.198
C#CC(Cl)CCc1ccc([N+](=O)[O-])cc1 + C -> C#CC(Cl)CC + Cc1ccc([N+](=O)[O-])cc1,exchange of groups with methane,0.136
C#CCCC(Cl)C(F)F + ClCl -> C#CCCC(Cl)C(F)(F)Cl + Cl,chlorination of a saturated carbon,-1.235
C#CCCC(Cl)S(C)=O + O -> C#CCCC(O)S(C)=O + Cl,exchange of chlorine for hydroxyl,0.020
C#CCCCC(Cl)C(=O)OC + ClCl -> C#CCCCC(Cl)C(=O)OCCl + Cl,chlorination of a saturated carbon,-1.196
C#CCCCC(Cl)CC#C -> C#CC=CCCCC#C + Cl,loss of hydrogen chloride,0.576